Bonds broken and formed (calculated, gas phase, 298.15 K, bond dissociation enthalpies in kJ/mol, from a machine-learned potential, ±2 kJ/mol)

CC(=O)CC(=O)N=[N+]=[N-] + [H][H] -> CC(=O)N=[N+]=[N-] + CC=O
Broken: C-C in CC(=O)CC(=O)N=[N+]=[N-] 320.6, H-H in [H][H] 435.4
Formed: C-H in CC(=O)N=[N+]=[N-] 408.3, C-H in CC=O 372.9
ΔH = 756.0 - 781.2 = -25.2 kJ/mol

CC(=O)N=[N+]=[N-] + BrBr -> Br + [N-]=[N+]=NC(=O)CBr
Broken: H-C in CC(=O)N=[N+]=[N-] 408.3, Br-Br in BrBr 192.5
Formed: H-Br in Br 364.7, C-Br in [N-]=[N+]=NC(=O)CBr 257.8
ΔH = 600.8 - 622.5 = -21.7 kJ/mol